Distorted molecules, calculated forces (eV/Å, ±0.009) and positions (Å). Atoms in the order of the SMILES, hydrogens last

## CC(=O)COC(=O)OCc1ccncc1

Energy above the relaxed shape: 0.40 eV

atom	Fx (eV/Å)	Fy (eV/Å)	Fz (eV/Å)	x (Å)	y (Å)	z (Å)
C1	-0.01	0.01	0.02	1.08	-3.46	-2.07
C2	-0.03	-0.02	-0.01	0.58	-2.04	-1.93
O3	0.01	0.01	0.00	-0.46	-1.76	-1.39
C4	0.01	0.02	-0.03	1.49	-0.98	-2.51
O5	0.01	-0.02	-0.02	1.00	0.32	-2.25
C6	0.01	0.00	0.01	1.10	0.68	-0.97
O7	-0.01	0.01	-0.01	1.71	0.08	-0.13
O8	-0.03	0.00	0.02	0.44	1.82	-0.81
C9	0.03	0.06	0.03	0.41	2.31	0.53
C10	0.37	0.25	-0.23	-0.66	1.68	1.37
C11	-0.02	0.04	0.07	-0.89	2.16	2.66
C12	0.10	0.44	0.62	-1.87	1.57	3.44
N13	0.40	1.32	1.60	-2.63	0.55	3.02
C14	-4.00	-5.35	-2.12	-2.35	0.18	1.82
C15	1.80	1.47	-0.74	-1.45	0.62	0.92
H16	0.00	0.00	0.00	0.28	-4.15	-1.85
H17	0.00	0.00	-0.01	1.48	-3.64	-3.06
H18	0.01	0.00	0.01	1.89	-3.61	-1.35
H19	0.01	0.00	0.00	2.50	-1.10	-2.12
H20	-0.01	0.01	0.02	1.51	-1.08	-3.60
H21	0.01	-0.01	0.00	0.23	3.38	0.43
H22	0.00	0.01	-0.01	1.39	2.16	0.99
H23	-0.01	-0.03	-0.01	-0.30	2.98	3.06
H24	0.04	0.05	0.02	-2.06	1.92	4.44
H25	1.45	1.86	0.61	-3.02	-0.73	1.46
H26	-0.17	-0.10	0.13	-1.33	0.20	-0.06

## CP(C)[C@H]1C[C@@H]1/C=C/S

Energy above the relaxed shape: 0.24 eV

atom	Fx (eV/Å)	Fy (eV/Å)	Fz (eV/Å)	x (Å)	y (Å)	z (Å)
C1	0.95	-0.64	0.10	-0.08	3.01	1.20
P2	-0.87	0.13	-0.04	0.61	1.85	-0.09
C3	0.71	0.12	-0.94	2.07	1.23	0.81
C4	0.48	0.98	-1.07	-0.53	0.41	0.16
C5	1.31	1.44	-1.76	-1.75	0.29	-0.69
C6	-0.51	0.58	1.54	-0.58	-0.62	-0.97
C7	-0.58	-0.73	0.59	-0.69	-2.00	-0.55
C8	0.82	-0.12	-1.38	-0.13	-3.03	-1.16
S9	0.93	-0.40	-0.03	-0.46	-4.71	-0.77
H10	-0.04	0.03	-0.06	-0.14	2.52	2.17
H11	-0.67	0.21	-0.27	-1.04	3.37	0.91
H12	0.02	0.06	-0.02	0.60	3.86	1.29
H13	-0.08	-0.36	0.91	1.79	0.93	1.79
H14	-0.18	0.25	0.28	2.50	0.39	0.25
H15	-0.26	-0.19	0.02	2.83	2.01	0.86
H16	0.00	-0.67	1.15	-0.62	0.09	1.15
H17	-1.12	-0.77	0.70	-2.65	-0.06	-0.30
H18	-0.06	-0.31	0.39	-1.87	1.08	-1.45
H19	0.32	-0.03	-0.79	0.04	-0.38	-1.79
H20	0.08	0.34	-0.08	-1.31	-2.24	0.32
H21	-0.32	-0.12	0.57	0.47	-2.87	-2.07
H22	-0.91	0.19	0.19	0.83	-5.14	-0.98

## CC(=O)OC(=O)C(=O)c1ccc([N+](=O)[O-])cc1

Energy above the relaxed shape: 0.29 eV

atom	Fx (eV/Å)	Fy (eV/Å)	Fz (eV/Å)	x (Å)	y (Å)	z (Å)
C1	0.03	1.02	1.18	-3.54	-2.23	-2.13
C2	-0.68	-0.67	-0.61	-2.62	-1.49	-1.16
O3	0.31	-0.07	0.15	-1.67	-1.94	-0.59
O4	0.09	0.07	-0.10	-3.05	-0.20	-0.95
C5	0.97	-1.21	-1.05	-2.11	0.67	-0.44
O6	-0.84	1.48	1.20	-2.40	1.55	0.27
C7	-0.25	-0.74	0.37	-0.68	0.54	-1.02
O8	0.22	0.18	-0.27	-0.59	0.36	-2.20
C9	-1.60	-0.13	-1.08	0.48	0.63	-0.08
C10	-0.88	0.20	1.93	0.29	0.71	1.27
C11	0.06	-0.02	1.00	1.38	0.81	2.14
C12	2.18	-0.08	-1.67	2.61	0.81	1.57
N13	-2.13	-0.06	-0.59	3.87	0.90	2.44
O14	0.47	0.00	-0.21	4.95	0.85	1.92
O15	0.45	0.08	0.73	3.63	1.02	3.62
C16	0.43	0.02	1.56	2.84	0.70	0.16
C17	0.66	0.39	-0.16	1.74	0.57	-0.64
H18	0.07	0.38	-0.77	-3.44	-1.76	-3.08
H19	-0.04	-0.02	-0.02	-4.57	-2.08	-1.80
H20	0.34	-0.62	0.16	-3.32	-3.26	-2.21
H21	0.54	0.03	-0.71	-0.70	0.71	1.76
H22	-0.18	-0.09	-0.82	1.30	0.89	3.23
H23	-0.22	-0.07	0.10	3.85	0.72	-0.22
H24	-0.01	-0.07	-0.33	1.84	0.50	-1.71

## C/N=C(\CCCl)OC

Energy above the relaxed shape: 5.80 eV

atom	Fx (eV/Å)	Fy (eV/Å)	Fz (eV/Å)	x (Å)	y (Å)	z (Å)
C1	0.46	2.85	-2.51	-1.72	0.94	-1.02
N2	-3.01	-1.00	-0.07	-0.89	-0.21	-0.89
C3	-5.33	7.33	-2.83	0.23	-0.30	-0.30
C4	1.59	-0.85	5.61	0.99	0.93	-0.09
C5	-4.88	-1.64	-2.68	1.50	1.12	1.47
Cl6	2.21	-0.58	-0.01	-0.27	1.43	2.27
O7	7.10	-0.80	2.24	0.62	-1.44	-0.09
C8	7.91	-2.49	7.30	-0.18	-2.44	-0.22
H9	1.87	-0.93	0.33	-2.82	0.85	-1.34
H10	0.53	-0.26	-0.53	-1.80	1.58	-0.11
H11	-1.37	-0.94	2.32	-1.22	1.58	-1.96
H12	3.84	-0.50	-2.35	1.90	0.76	-0.45
H13	-1.94	1.47	-1.55	0.74	1.91	-0.25
H14	0.28	0.11	1.54	1.94	0.15	1.63
H15	1.26	1.14	0.61	1.96	2.04	1.55
H16	-1.35	1.32	-0.63	0.53	-3.32	0.25
H17	-1.81	-4.54	-12.00	-0.28	-2.87	-0.99
H18	-7.37	0.30	5.21	-0.91	-2.57	0.33